## Isomers, computed (isolated molecules, 298.15 K, from a machine-learned potential, ±0.04 eV)

### C11H12O2S

isomer,relative enthalpy (eV)
O=C(O)[C@H]1CCC=C[C@@H]1c1cccs1,0.000
CS(=O)(=O)C1=C[C@H](c2ccccc2)C1,1.993
C[S@](=O)[C@@H]1C=C[C@H](c2ccco2)C=C1,2.356
C[S@](=O)[C@H]1C=C(Oc2ccccc2)C1,2.593
CS(=O)(=O)[C@H]1[C@H]2[C@@H](c3ccccc3)[C@H]21,2.847
C[S@](=O)C1=C[C@H](Oc2ccccc2)C1,2.867
COc1ccc(C2=C[C@H]2[S@](C)=O)cc1,3.507
C[S@](=O)[C@@H]1[C@H]2[C@H](Oc3ccccc3)[C@H]21,3.601

### C19H32N2O2S

isomer,relative enthalpy (eV)
CCc1cc(C(C)(C)CC[C@]2(NC(C)=O)CCCC[C@H]2CO)sn1,0.000
CCO[C@H]1C[C@H]2CC[C@@H](COc3cnc(C(C)(C)CC)s3)N[C@H]2C1,1.677
N#C[C@H](O[C@H]1CC[C@@H](CCO)CCS1)[C@]12CCCC[C@H]1CNCC2,1.771
C#CCC[C@H]1O[C@H]2CC[C@]3(C)CC[C@@H](SC)N[C@@H]3N[C@@H]2C[C@H]1CO,2.927